# Isomers (computed, gas phase, 298.15 K)

## C12H13NO (±1 kJ/mol)

isomer: relative enthalpy (kJ/mol)
CC(=O)C/N=C\C=C/c1ccccc1: 25.5
CC(=O)C/N=C\C=C\c1ccccc1: 13.6
CC(=O)C/N=C/C=C\c1ccccc1: 12.6
CC(=O)C/N=C/C=C/c1ccccc1: 0.0

## C6H6O5 (±0.9 kJ/mol)

O=CC(=O)/C=C/[C@H](O)C(=O)O: 0.8
O=CC(=O)/C=C\[C@H](O)C(=O)O: 0.0

## C13H17N (±1 kJ/mol)

Cc1ccc(/C=C\C=C/N(C)C)cc1: 27.8
Cc1ccc(/C=C/C=C\N(C)C)cc1: 18.4
Cc1ccc(/C=C\C=C\N(C)C)cc1: 7.9
Cc1ccc(/C=C/C=C/N(C)C)cc1: 0.0

## C13H19OP (±1 kJ/mol)

CP(C)[C@H]1CC[C@@H](Oc2ccccc2)C1: 0.1
CP(C)[C@H]1CC[C@H](Oc2ccccc2)C1: 0.0

## C10H11F3N4O (±1.2 kJ/mol)

O/N=C/[C@H]1CCCc2ncnnc2[C@H]1C(F)(F)F: 3.1
O/N=C\[C@H]1CCCc2ncnnc2[C@H]1C(F)(F)F: 3.0
O/N=C\[C@H]1CCCc2ncnnc2[C@@H]1C(F)(F)F: 2.0
O/N=C/[C@H]1CCCc2ncnnc2[C@@H]1C(F)(F)F: 0.0

## C12H10S (±2 kJ/mol)

C#C[C@@H]1C=C[C@@H](c2cccs2)C=C1: 295.2
C1=C[C@H]2C(=C1)C=C[C@@H]2c1cccs1: 182.4
C=Cc1cscc1-c1ccccc1: 71.3
C=Cc1cccc(-c2cccs2)c1: 68.5
C=Cc1ccc(-c2cccs2)cc1: 67.5
C=Cc1ccc(-c2ccccc2)s1: 62.7
C(=C\c1cccs1)/c1ccccc1: 60.9
C=Cc1cccc2ccc(S)cc12: 39.3
C=Cc1ccc2cccc(S)c2c1: 33.2
Sc1ccccc1-c1ccccc1: 3.7
Sc1ccc(-c2ccccc2)cc1: 0.1
Sc1cccc(-c2ccccc2)c1: 0.0